## Bonds broken and formed, computed (gas phase, 298.15 K, bond dissociation enthalpies in kcal/mol, ±0.6 kcal/mol)

CS(=O)(=O)CNC(=O)C(N)C(N)=O + O (water) -> NC(=O)O + CS(=O)(=O)CNC(=O)CN; broken C-C in CS(=O)(=O)CNC(=O)C(N)C(N)=O 77.9, O-H in O (water) 118.6; formed C-O in NC(=O)O 109.2, C-H in CS(=O)(=O)CNC(=O)CN 86.3; ΔH 196.5 - 195.5 = 1.0 kcal/mol

CS(=O)(=O)CNC(=O)C(N)CN + O (water) -> NCC(N)C(=O)O + CS(=O)(=O)CN; broken C-N in CS(=O)(=O)CNC(=O)C(N)CN 100.4, O-H in O (water) 118.6; formed C-O in NCC(N)C(=O)O 110.1, N-H in CS(=O)(=O)CN 102.1; ΔH 219.0 - 212.2 = 6.8 kcal/mol

CS(=O)(=O)CNC(=O)C(N)Cl + F (hydrogen fluoride) -> NC(Cl)C(=O)F + CS(=O)(=O)CN; broken C-N in CS(=O)(=O)CNC(=O)C(N)Cl 100.2, F-H in F (hydrogen fluoride) 136.3; formed C-F in NC(Cl)C(=O)F 120.4, N-H in CS(=O)(=O)CN 102.1; ΔH 236.5 - 222.5 = 14.0 kcal/mol